Electron affinities of radicals, computed (gas phase, 298.15 K, ±0.5 kcal/mol)

radical: anion | electron affinity (kcal/mol)
- [C]#CC1CC(Cl)C(=O)O1: [C-]#CC1CC(Cl)C(=O)O1 | 87.3
- C#CC1C[C](Cl)C(=O)O1: C#CC1C[C-](Cl)C(=O)O1 | 50.2
- [C]#Cc1ccc(C(N)=O)nc1: [C-]#Cc1ccc(C(N)=O)nc1 | 85.0
- C#Cc1ccc(C([NH])=O)nc1: C#Cc1ccc(C([NH-])=O)nc1 | 71.5